Acidities (computed, gas phase, 298.15 K, ±2 kJ/mol)

NC1CCC(=O)C(O)C1

| ion formed | atom | deprotonation enthalpy (kJ/mol) |
| --- | --- | --- |
| NC1C[CH-]C(=O)C(O)C1 | C | 1498.0 |
| NC1CCC(=O)[C-](O)C1 | C | 1508.2 |
| NC1CCC(=O)C([O-])C1 | O | 1513.5 |

NC1CCC(=O)C(S)C1

| ion formed | atom | deprotonation enthalpy (kJ/mol) |
| --- | --- | --- |
| NC1CCC(=O)C([S-])C1 | S | 1426.9 |
| NC1CCC(=O)[C-](S)C1 | C | 1480.5 |
| NC1C[CH-]C(=O)C(S)C1 | C | 1492.5 |

NC1CCC(=O)CC1

| ion formed | atom | deprotonation enthalpy (kJ/mol) |
| --- | --- | --- |
| NC1C[CH-]C(=O)CC1 | C | 1533.8 |
| [NH-]C1CCC(=O)CC1 | N | 1608.6 |

NC1CCCCC1=O

| ion formed | atom | deprotonation enthalpy (kJ/mol) |
| --- | --- | --- |
| NC1CCC[CH-]C1=O | C | 1525.0 |
| N[C-]1CCCCC1=O | C | 1528.1 |
| [NH-]C1CCCCC1=O | N | 1614.7 |

NCC1CCC(=O)CC1

| ion formed | atom | deprotonation enthalpy (kJ/mol) |
| --- | --- | --- |
| NCC1C[CH-]C(=O)CC1 | C | 1532.5 |
| [NH-]CC1CCC(=O)CC1 | N | 1627.1 |

NCC1CCCCC1=O

| ion formed | atom | deprotonation enthalpy (kJ/mol) |
| --- | --- | --- |
| NC[C-]1CCCCC1=O | C | 1521.6 |
| NCC1CCC[CH-]C1=O | C | 1525.9 |
| [NH-]CC1CCCCC1=O | N | 1622.1 |